Calculated positions (Å), displacements from the relaxed shape (Å), forces (eV/Å, ±0.009) and work on the way back, half of force times distance (eV), a distorted molecule. Atoms in the order of the SMILES, hydrogens last

## N#CCOC(=O)/C=C/c1ccc(Cl)cc1

Positions:
N1 4.101 4.766 2.091
C2 3.216 4.073 2.273
C3 2.035 3.052 2.613
O4 1.857 2.290 1.400
C5 0.860 1.354 1.873
O6 0.244 1.224 2.785
C7 0.629 0.546 0.453
C8 -0.544 -0.462 0.422
C9 -0.835 -1.136 -0.671
C10 -0.422 -1.172 -1.984
C11 -0.719 -1.834 -2.969
C12 -1.815 -2.753 -2.618
Cl13 -2.476 -3.772 -3.947
C14 -2.283 -2.819 -1.457
C15 -1.935 -2.035 -0.501
H16 2.374 2.358 3.169
H17 1.244 3.547 2.941
H18 0.985 0.828 -0.464
H19 -1.040 -0.422 1.378
H20 0.526 -0.396 -2.069
H21 -0.182 -1.851 -3.875
H22 -3.184 -3.599 -1.099
H23 -2.225 -2.075 0.469

Displacements:
N1 0.082 0.042 0.127
C2 0.046 0.088 0.048
C3 -0.061 -0.014 0.015
O4 0.094 -0.015 -0.041
C5 0.078 -0.042 0.206
O6 -0.016 -0.039 0.040
C7 0.147 -0.098 0.012
C8 -0.081 -0.156 -0.048
C9 0.059 0.008 -0.026
C10 -0.097 -0.107 -0.062
C11 0.052 0.045 -0.019
C12 -0.017 0.033 0.087
Cl13 -0.120 0.027 0.042
C14 0.097 0.069 -0.006
C15 -0.013 0.031 -0.071
H16 -0.054 -0.054 -0.234
H17 0.013 -0.079 -0.008
H18 -0.062 -0.071 -0.022
H19 -0.076 0.048 -0.039
H20 0.053 -0.031 0.051
H21 0.151 -0.034 0.060
H22 -0.008 -0.002 0.181
H23 0.146 0.063 -0.083

Forces:
N1 1.490 1.251 -0.404
C2 -3.593 -2.969 1.326
C3 4.981 4.180 -6.636
O4 -2.423 -0.183 2.913
C5 4.116 -1.205 -14.536
O6 -3.610 -0.085 7.935
C7 -5.551 -3.442 4.400
C8 7.434 7.989 3.890
C9 -5.651 -4.803 -2.601
C10 8.827 9.928 6.526
C11 -4.962 -6.884 -4.936
C12 3.228 -0.159 -9.546
Cl13 0.514 0.593 0.971
C14 -8.131 -6.330 4.068
C15 4.438 4.396 2.617
H16 2.517 -3.849 5.114
H17 -3.547 2.074 1.237
H18 1.602 0.893 -1.706
H19 -0.469 -0.905 -0.097
H20 -2.073 -1.827 -0.397
H21 0.034 0.014 -0.979
H22 2.422 1.882 -1.665
H23 -1.594 -0.563 2.507

Work:
N1 -0.062
C2 0.181
C3 0.231
O4 0.172
C5 1.311
O6 -0.189
C7 0.213
C8 1.018
C9 0.152
C10 1.162
C11 0.237
C12 0.445
Cl13 0.002
C14 0.625
C15 0.054
H16 0.562
H17 0.110
H18 0.063
H19 0.002
H20 0.037
H21 0.027
H22 0.162
H23 0.238

Sum of the work: 6.754 eV. Energy above the relaxed shape: 6.917 eV